Relaxed molecules: calculated positions (Å); atoms in the order of the SMILES, hydrogens last

**COc1ccc(COCOCC(N)=O)cc1**

| atom | x (Å) | y (Å) | z (Å) |
| --- | --- | --- | --- |
| C1 | -3.86 | 3.39 | -0.87 |
| O2 | -2.53 | 3.75 | -0.54 |
| C3 | -1.58 | 2.79 | -0.66 |
| C4 | -1.83 | 1.48 | -1.05 |
| C5 | -0.77 | 0.58 | -1.12 |
| C6 | 0.53 | 0.95 | -0.82 |
| C7 | 1.67 | -0.03 | -0.88 |
| O8 | 2.33 | -0.17 | 0.38 |
| C9 | 1.51 | -0.67 | 1.38 |
| O10 | 1.07 | -1.98 | 1.13 |
| C11 | 2.12 | -2.93 | 1.12 |
| C12 | 1.57 | -4.34 | 1.04 |
| N13 | 0.22 | -4.43 | 1.03 |
| O14 | 2.33 | -5.29 | 0.99 |
| C15 | 0.76 | 2.28 | -0.43 |
| C16 | -0.27 | 3.19 | -0.34 |
| H17 | -4.46 | 4.28 | -0.72 |
| H18 | -4.22 | 2.59 | -0.21 |
| H19 | -3.93 | 3.06 | -1.91 |
| H20 | -2.83 | 1.15 | -1.30 |
| H21 | -0.97 | -0.45 | -1.42 |
| H22 | 1.30 | -1.00 | -1.23 |
| H23 | 2.44 | 0.32 | -1.56 |
| H24 | 0.61 | -0.08 | 1.49 |
| H25 | 2.12 | -0.64 | 2.29 |
| H26 | 2.78 | -2.78 | 0.26 |
| H27 | 2.72 | -2.86 | 2.03 |
| H28 | -0.19 | -5.34 | 1.01 |
| H29 | -0.33 | -3.60 | 1.11 |
| H30 | 1.77 | 2.59 | -0.18 |
| H31 | -0.11 | 4.21 | -0.03 |

Bonds of each atom but hydrogen, with their lengths:
C1: O2 1.42, H17 1.08, H18 1.10, H19 1.09
O2: C1 1.42, C3 1.36
C3: O2 1.36, C4 1.39, C16 1.41
C4: C3 1.39, C5 1.39, H20 1.08
C5: C4 1.39, C6 1.38, H21 1.09
C6: C5 1.38, C7 1.50, C15 1.40
C7: C6 1.50, O8 1.43, H22 1.10, H23 1.09
O8: C7 1.43, C9 1.39
C9: O8 1.39, O10 1.40, H24 1.08, H25 1.10
O10: C9 1.40, C11 1.42
C11: O10 1.42, C12 1.52, H26 1.09, H27 1.09
C12: C11 1.52, N13 1.35, O14 1.22
N13: C12 1.35, H28 1.00, H29 1.00
O14: C12 1.22
C15: C6 1.40, C16 1.38, H30 1.09
C16: C3 1.41, C15 1.38, H31 1.08

Double bond: C12=O14
Aromatic bonds: C3:C4, C3:C16, C4:C5, C5:C6, C6:C15, C15:C16

**CC(=O)O[C@H]1[C@H]2[C@H](C(F)F)[C@@H]12**

| atom | x (Å) | y (Å) | z (Å) |
| --- | --- | --- | --- |
| C1 | 0.15 | -3.02 | -1.57 |
| C2 | -0.40 | -2.26 | -0.41 |
| O3 | -1.44 | -2.48 | 0.14 |
| O4 | 0.43 | -1.25 | -0.05 |
| C5 | -0.05 | -0.45 | 1.02 |
| C6 | 0.64 | 0.82 | 1.28 |
| C7 | 0.28 | 1.52 | 0.01 |
| C8 | 0.25 | 3.02 | 0.01 |
| F9 | -0.58 | 3.46 | -0.97 |
| F10 | -0.22 | 3.49 | 1.19 |
| C11 | -0.79 | 0.80 | 0.76 |
| H12 | 1.15 | -3.39 | -1.33 |
| H13 | 0.24 | -2.36 | -2.43 |
| H14 | -0.50 | -3.85 | -1.81 |
| H15 | -0.36 | -1.05 | 1.87 |
| H16 | 1.01 | 1.24 | 2.20 |
| H17 | 0.64 | 1.11 | -0.93 |
| H18 | 1.23 | 3.47 | -0.16 |
| H19 | -1.69 | 1.18 | 1.20 |

Bonds of each atom but hydrogen, with their lengths:
C1: C2 1.49, H12 1.09, H13 1.09, H14 1.08
C2: C1 1.49, O3 1.20, O4 1.36
O3: C2 1.20
O4: C2 1.36, C5 1.42
C5: O4 1.42, C6 1.47, C11 1.48, H15 1.09
C6: C5 1.47, C7 1.49, C11 1.52, H16 1.08
C7: C6 1.49, C8 1.50, C11 1.49, H17 1.09
C8: C7 1.50, F9 1.36, F10 1.35, H18 1.09
F9: C8 1.36
F10: C8 1.35
C11: C5 1.48, C6 1.52, C7 1.49, H19 1.07

Double bond: C2=O3

**CC(=O)O[C@H]1CN1c1ccc(C)cc1**

| atom | x (Å) | y (Å) | z (Å) |
| --- | --- | --- | --- |
| C1 | -0.14 | 0.64 | -4.84 |
| C2 | -0.05 | 0.83 | -3.36 |
| O3 | 0.96 | 1.00 | -2.73 |
| O4 | -1.27 | 0.77 | -2.78 |
| C5 | -1.27 | 0.85 | -1.38 |
| C6 | -2.43 | 0.30 | -0.68 |
| N7 | -1.14 | -0.39 | -0.69 |
| C8 | -0.38 | -0.42 | 0.51 |
| C9 | -0.95 | -0.88 | 1.69 |
| C10 | -0.18 | -0.96 | 2.85 |
| C11 | 1.17 | -0.60 | 2.85 |
| C12 | 2.00 | -0.72 | 4.09 |
| C13 | 1.72 | -0.13 | 1.65 |
| C14 | 0.97 | -0.05 | 0.49 |
| H15 | 0.82 | 0.85 | -5.29 |
| H16 | -0.42 | -0.39 | -5.04 |
| H17 | -0.92 | 1.28 | -5.25 |
| H18 | -0.75 | 1.71 | -0.99 |
| H19 | -3.21 | -0.19 | -1.25 |
| H20 | -2.74 | 0.78 | 0.24 |
| H21 | -1.99 | -1.17 | 1.71 |
| H22 | -0.63 | -1.32 | 3.76 |
| H23 | 2.48 | -1.70 | 4.14 |
| H24 | 2.79 | 0.03 | 4.11 |
| H25 | 1.39 | -0.60 | 4.99 |
| H26 | 2.76 | 0.16 | 1.63 |
| H27 | 1.40 | 0.31 | -0.43 |

Bonds of each atom but hydrogen, with their lengths:
C1: C2 1.49, H15 1.08, H16 1.09, H17 1.09
C2: C1 1.49, O3 1.20, O4 1.35
O3: C2 1.20
O4: C2 1.35, C5 1.40
C5: O4 1.40, C6 1.46, N7 1.42, H18 1.08
C6: C5 1.46, N7 1.46, H19 1.08, H20 1.08
N7: C5 1.42, C6 1.46, C8 1.42
C8: N7 1.42, C9 1.39, C14 1.40
C9: C8 1.39, C10 1.39, H21 1.08
C10: C9 1.39, C11 1.40, H22 1.08
C11: C10 1.40, C12 1.50, C13 1.40
C12: C11 1.50, H23 1.09, H24 1.09, H25 1.09
C13: C11 1.40, C14 1.38, H26 1.08
C14: C8 1.40, C13 1.38, H27 1.08

Double bond: C2=O3
Aromatic bonds: C8:C9, C8:C14, C9:C10, C10:C11, C11:C13, C13:C14

**NC(=O)c1cc(N)on1**

| atom | x (Å) | y (Å) | z (Å) |
| --- | --- | --- | --- |
| N1 | 1.03 | -1.84 | 1.98 |
| C2 | 1.23 | -1.38 | 0.73 |
| O3 | 2.11 | -1.76 | -0.02 |
| C4 | 0.26 | -0.33 | 0.29 |
| C5 | 0.24 | 0.32 | -0.97 |
| C6 | -0.81 | 1.17 | -0.85 |
| N7 | -1.35 | 2.13 | -1.65 |
| O8 | -1.38 | 1.05 | 0.37 |
| N9 | -0.68 | 0.08 | 1.09 |
| H10 | 1.66 | -2.52 | 2.35 |
| H11 | 0.29 | -1.45 | 2.55 |
| H12 | 0.91 | 0.17 | -1.80 |
| H13 | -2.31 | 2.37 | -1.44 |
| H14 | -1.19 | 1.99 | -2.64 |

Bonds of each atom but hydrogen, with their lengths:
N1: C2 1.35, H10 1.00, H11 1.01
C2: N1 1.35, O3 1.22, C4 1.50
O3: C2 1.22
C4: C2 1.50, C5 1.42, N9 1.30
C5: C4 1.42, C6 1.36, H12 1.08
C6: C5 1.36, N7 1.36, O8 1.35
N7: C6 1.36, H13 1.01, H14 1.01
O8: C6 1.35, N9 1.40
N9: C4 1.30, O8 1.40

Double bond: C2=O3
Aromatic bonds: C4:C5, C4:N9, C5:C6, C6:O8, O8:N9

**CN(C)CC(Cl)Cl**

| atom | x (Å) | y (Å) | z (Å) |
| --- | --- | --- | --- |
| C1 | -0.85 | -0.52 | -1.19 |
| N2 | 0.17 | 0.29 | -0.54 |
| C3 | 1.45 | 0.09 | -1.19 |
| C4 | 0.28 | 0.00 | 0.87 |
| C5 | -0.92 | 0.48 | 1.67 |
| Cl6 | -0.68 | 0.02 | 3.37 |
| Cl7 | -1.13 | 2.23 | 1.53 |
| H8 | -0.87 | -0.29 | -2.25 |
| H9 | -0.67 | -1.60 | -1.07 |
| H10 | -1.84 | -0.29 | -0.78 |
| H11 | 1.80 | -0.95 | -1.13 |
| H12 | 1.37 | 0.36 | -2.25 |
| H13 | 2.20 | 0.74 | -0.73 |
| H14 | 1.16 | 0.50 | 1.26 |
| H15 | 0.39 | -1.08 | 1.07 |
| H16 | -1.85 | 0.02 | 1.36 |

Bonds of each atom but hydrogen, with their lengths:
C1: N2 1.46, H8 1.08, H9 1.10, H10 1.10
N2: C1 1.46, C3 1.45, C4 1.44
C3: N2 1.45, H11 1.10, H12 1.10, H13 1.09
C4: N2 1.44, C5 1.52, H14 1.08, H15 1.10
C5: C4 1.52, Cl6 1.78, Cl7 1.77, H16 1.08
Cl6: C5 1.78
Cl7: C5 1.77

**CNC(=O)COP(=O)(O)O**

| atom | x (Å) | y (Å) | z (Å) |
| --- | --- | --- | --- |
| C1 | -1.04 | 2.45 | 1.73 |
| N2 | -0.49 | 1.11 | 1.69 |
| C3 | -0.35 | 0.45 | 0.53 |
| O4 | -0.74 | 0.93 | -0.54 |
| C5 | 0.35 | -0.89 | 0.61 |
| O6 | 0.02 | -1.71 | -0.49 |
| P7 | 0.82 | -1.49 | -1.86 |
| O8 | 2.21 | -1.11 | -1.63 |
| O9 | 0.60 | -2.85 | -2.61 |
| O10 | -0.09 | -0.54 | -2.69 |
| H11 | -0.44 | 3.12 | 1.12 |
| H12 | -1.03 | 2.79 | 2.76 |
| H13 | -2.05 | 2.46 | 1.35 |
| H14 | -0.17 | 0.67 | 2.53 |
| H15 | 0.04 | -1.43 | 1.51 |
| H16 | 1.42 | -0.72 | 0.65 |
| H17 | 1.40 | -3.39 | -2.58 |
| H18 | -0.45 | 0.14 | -2.09 |

Bonds of each atom but hydrogen, with their lengths:
C1: N2 1.45, H11 1.09, H12 1.08, H13 1.08
N2: C1 1.45, C3 1.34, H14 1.00
C3: N2 1.34, O4 1.24, C5 1.51
O4: C3 1.24
C5: C3 1.51, O6 1.41, H15 1.09, H16 1.08
O6: C5 1.41, P7 1.60
P7: O6 1.60, O8 1.46, O9 1.57, O10 1.56
O8: P7 1.46
O9: P7 1.57, H17 0.97
O10: P7 1.56, H18 0.98

Double bonds: C3=O4, P7=O8

**C=C(CO/C=C/Br)C1CC1**

| atom | x (Å) | y (Å) | z (Å) |
| --- | --- | --- | --- |
| C1 | -1.72 | 0.18 | -1.48 |
| C2 | -0.79 | 0.23 | -0.53 |
| C3 | 0.10 | -0.95 | -0.28 |
| O4 | -0.03 | -1.32 | 1.09 |
| C5 | 0.75 | -2.34 | 1.49 |
| C6 | 1.61 | -3.04 | 0.74 |
| Br7 | 2.61 | -4.44 | 1.51 |
| C8 | -0.49 | 1.42 | 0.30 |
| C9 | -0.89 | 2.80 | -0.13 |
| C10 | 0.56 | 2.40 | -0.16 |
| H11 | -1.88 | -0.71 | -2.06 |
| H12 | -2.36 | 1.03 | -1.69 |
| H13 | 1.15 | -0.69 | -0.48 |
| H14 | -0.18 | -1.80 | -0.92 |
| H15 | 0.61 | -2.56 | 2.54 |
| H16 | 1.81 | -2.88 | -0.30 |
| H17 | -0.50 | 1.23 | 1.36 |
| H18 | -1.20 | 3.49 | 0.64 |
| H19 | -1.39 | 2.92 | -1.08 |
| H20 | 1.00 | 2.22 | -1.13 |
| H21 | 1.23 | 2.81 | 0.58 |

Bonds of each atom but hydrogen, with their lengths:
C1: C2 1.33, H11 1.07, H12 1.08
C2: C1 1.33, C3 1.50, C8 1.48
C3: C2 1.50, O4 1.43, H13 1.10, H14 1.10
O4: C3 1.43, C5 1.34
C5: O4 1.34, C6 1.34, H15 1.08
C6: C5 1.34, Br7 1.88, H16 1.07
Br7: C6 1.88
C8: C2 1.48, C9 1.50, C10 1.51, H17 1.08
C9: C8 1.50, C10 1.50, H18 1.08, H19 1.08
C10: C8 1.51, C9 1.50, H20 1.08, H21 1.08

Double bonds: C1=C2, C5=C6

**CP(C)CC(=C=O)[S@](C)=O**

| atom | x (Å) | y (Å) | z (Å) |
| --- | --- | --- | --- |
| C1 | 1.66 | 1.15 | -0.88 |
| P2 | 0.51 | 0.08 | -1.81 |
| C3 | 1.70 | -1.07 | -2.60 |
| C4 | -0.04 | -1.02 | -0.42 |
| C5 | -1.02 | -0.33 | 0.49 |
| C6 | -2.14 | 0.24 | 0.10 |
| O7 | -3.16 | 0.73 | -0.16 |
| S8 | -0.53 | -0.08 | 2.19 |
| C9 | -2.10 | 0.47 | 2.86 |
| O10 | 0.39 | 1.07 | 2.27 |
| H11 | 2.45 | 0.57 | -0.39 |
| H12 | 2.12 | 1.86 | -1.57 |
| H13 | 1.12 | 1.71 | -0.12 |
| H14 | 2.27 | -0.52 | -3.36 |
| H15 | 1.17 | -1.87 | -3.10 |
| H16 | 2.40 | -1.49 | -1.88 |
| H17 | 0.82 | -1.33 | 0.18 |
| H18 | -0.48 | -1.93 | -0.85 |
| H19 | -1.90 | 0.66 | 3.91 |
| H20 | -2.41 | 1.40 | 2.38 |
| H21 | -2.85 | -0.31 | 2.75 |

Bonds of each atom but hydrogen, with their lengths:
C1: P2 1.83, H11 1.10, H12 1.09, H13 1.09
P2: C1 1.83, C3 1.83, C4 1.86
C3: P2 1.83, H14 1.10, H15 1.08, H16 1.09
C4: P2 1.86, C5 1.50, H17 1.09, H18 1.10
C5: C4 1.50, C6 1.32, S8 1.79
C6: C5 1.32, O7 1.16
O7: C6 1.16
S8: C5 1.79, C9 1.79, O10 1.47
C9: S8 1.79, H19 1.09, H20 1.09, H21 1.09
O10: S8 1.47

Double bonds: C5=C6, C6=O7, S8=O10